Computed proton affinities of CC(=O)NCC=COC(C)=O (gas phase, 298.15 K, from a machine-learned potential, ±0.5 kcal/mol):

ion formed: atom | proton affinity (kcal/mol)
- CC(=O)OC=CCNC(C)=[OH+]: O | 221.0
- CC(=O)NCC=COC(C)=[OH+]: O | 213.3